# Electron affinities of radicals, computed (isolated molecules, 298.15 K, from a machine-learned potential, ±0.5 kcal/mol)

| radical | anion | electron affinity (kcal/mol) |
| --- | --- | --- |
| CN(CN)C(=O)[CH]O | CN(CN)C(=O)[CH-]O | 27.3 |
| CN(CN)C(=O)[CH]F | CN(CN)C(=O)[CH-]F | 37.6 |
| CN(C[NH])C(=O)CF | CN(C[NH-])C(=O)CF | 38.6 |
| CN(C[NH])C(=O)CO | CN(C[NH-])C(=O)CO | 40.3 |
| CN(C[NH])C(=O)CCl | CN(C[NH-])C(=O)CCl | 41.2 |
| CN(CN)C(=O)[CH]Cl | CN(CN)C(=O)[CH-]Cl | 44.5 |
| CN(CN)C(=O)C[O] | CN(CN)C(=O)C[O-] | 60.3 |